Electron affinities of radicals (computed, isolated molecules, 298.15 K, ±0.5 kcal/mol)

| radical | anion | electron affinity (kcal/mol) |
| --- | --- | --- |
| CS(=O)[CH]CCCO | CS(=O)[CH-]CCCO | 41.3 |
| [CH2]S(=O)CCCCO | [CH2-]S(=O)CCCCO | 47.2 |
| O=C1[CH]C(F)CCN1CO | O=C1[CH-]C(F)CCN1CO | 54.9 |
| CS(=O)CCCC[O] | CS(=O)CCCC[O-] | 56.1 |
| [O]CN1CCC(F)CC1=O | O=C1CC(F)CCN1C[O-] | 60.5 |
| CSC(O)C=CC(=O)[CH]c1ccccc1 | CSC(O)C=CC(=O)[CH-]c1ccccc1 | 61.3 |
| CS(=O)(=O)[C]1CC(C(=O)O)C(=O)O1 | CS(=O)(=O)[C-]1CC(C(=O)O)C(=O)O1 | 63.9 |
| [CH2]S(=O)(=O)C1CC(C(=O)O)C(=O)O1 | [CH2-]S(=O)(=O)C1CC(C(=O)O)C(=O)O1 | 74.3 |
| CS(=O)(=O)C1C[C](C(=O)O)C(=O)O1 | CS(=O)(=O)C1C[C-](C(=O)O)C(=O)O1 | 79.9 |
| [O]C(=O)C=CC(=O)CCF | O=C([O-])C=CC(=O)CCF | 92.3 |
| CS(=O)(=O)C1CC(C([O])=O)C(=O)O1 | CS(=O)(=O)C1CC(C(=O)[O-])C(=O)O1 | 99.4 |